Calculated isomers (isolated molecules, 298.15 K, ±0.2 kcal/mol)

C6H8N2O:

isomer,ΔH relative to the lowest isomer listed (kcal/mol)
CC#C[C@@H]1NC(=O)[C@@H]1N,0.0
CC#C[C@@H]1NC(=O)[C@H]1N,0.3

C11H13NO2:

isomer,ΔH relative to the lowest isomer listed (kcal/mol)
COC(=O)[C@@H]1C[N@]1Cc1ccccc1,0.0
COC(=O)[C@@H]1C[N@@]1Cc1ccccc1,0.5

C15H18O:

isomer,ΔH relative to the lowest isomer listed (kcal/mol)
CC(=O)C[C@@H]1C=CCC[C@H]1c1ccccc1,0.0
CC(=O)C[C@@H]1C=CCC[C@@H]1c1ccccc1,1.0